# Proton affinities, calculated (gas phase, 298.15 K, ±0.4 kcal/mol)

## COc1ncnnc1N(CC(C)(C)CC(C)(C)C)C(=O)[N+](=O)[O-]

ion formed: atom, proton affinity (kcal/mol)
COc1nc[nH+]nc1N(CC(C)(C)CC(C)(C)C)C(=O)[N+](=O)[O-]: N, 217.6
COc1ncn[nH+]c1N(CC(C)(C)CC(C)(C)C)C(=O)[N+](=O)[O-]: N, 211.2
COc1[nH+]cnnc1N(CC(C)(C)CC(C)(C)C)C(=O)[N+](=O)[O-]: N, 199.0

## COc1ncno1

COc1[nH+]cno1: N, 204.3
COc1nc[nH+]o1: N, 198.7
C[OH+]c1ncno1: O, 157.7

## COc1ncns1

COc1[nH+]cns1: N, 209.6
COc1nc[nH+]s1: N, 208.2
C[OH+]c1ncns1: O, 165.3